## Computed enthalpies of homolysis (isolated molecules, 298.15 K, machine-learned potential, ±0.6 kcal/mol)

### CC(=O)OCCCCCC=O

bond,radicals formed,enthalpy of homolysis (kcal/mol)
C-C,[CH3] (methyl radical) + O=[C]OCCCCCC=O,94.1
C-O,C[C]=O (acetyl radical) + [O]CCCCCC=O,99.5
C-O,CC([O])=O + [CH2]CCCCC=O,89.3
C-C,[CH2]OC(C)=O + [CH2]CCCC=O,89.6
C-C,[CH2]COC(C)=O + [CH2]CCC=O,90.2
C-C,[CH2]CCOC(C)=O + [CH2]CC=O,89.1
C-C,[CH2]CCCOC(C)=O + [CH2]C=O,82.6
C-C,[CH2]CCCCOC(C)=O + [CH]=O (formyl radical),83.8
C-H,[CH2]C(=O)OCCCCCC=O + [H] (hydrogen atom),98.6
C-H,CC(=O)O[CH]CCCCC=O + [H] (hydrogen atom),98.2
C-H,CC(=O)OC[CH]CCCC=O + [H] (hydrogen atom),99.1
C-H,CC(=O)OCC[CH]CCC=O + [H] (hydrogen atom),99.5
C-H,CC(=O)OCCC[CH]CC=O + [H] (hydrogen atom),97.3
C-H,CC(=O)OCCCC[CH]C=O + [H] (hydrogen atom),90.0
C-H,CC(=O)OCCCCC[C]=O + [H] (hydrogen atom),89.1

### CC(=O)OCCCCCCc1ccccc1

bond,radicals formed,enthalpy of homolysis (kcal/mol)
C-C,[CH3] (methyl radical) + O=[C]OCCCCCCc1ccccc1,93.3
C-O,C[C]=O (acetyl radical) + [O]CCCCCCc1ccccc1,99.8
C-O,CC([O])=O + [CH2]CCCCCc1ccccc1,89.1
C-C,[CH2]OC(C)=O + [CH2]CCCCc1ccccc1,89.3
C-C,[CH2]COC(C)=O + [CH2]CCCc1ccccc1,89.9
C-C,[CH2]CCOC(C)=O + [CH2]CCc1ccccc1,89.2
C-C,[CH2]CCCOC(C)=O + [CH2]Cc1ccccc1,89.5
C-C,[CH2]CCCCOC(C)=O + [CH2]c1ccccc1 (benzyl radical),77.3
C-C,[CH2]CCCCCOC(C)=O + [c]1ccccc1 (phenyl radical),102.8
C-H,[CH2]C(=O)OCCCCCCc1ccccc1 + [H] (hydrogen atom),98.5
C-H,CC(=O)O[CH]CCCCCc1ccccc1 + [H] (hydrogen atom),96.0
C-H,CC(=O)OC[CH]CCCCc1ccccc1 + [H] (hydrogen atom),99.4
C-H,CC(=O)OCC[CH]CCCc1ccccc1 + [H] (hydrogen atom),97.8
C-H,CC(=O)OCCC[CH]CCc1ccccc1 + [H] (hydrogen atom),97.0
C-H,CC(=O)OCCCC[CH]Cc1ccccc1 + [H] (hydrogen atom),97.9
C-H,CC(=O)OCCCCC[CH]c1ccccc1 + [H] (hydrogen atom),88.2
C-H,CC(=O)OCCCCCCc1[c]cccc1 + [H] (hydrogen atom),112.5
C-H,CC(=O)OCCCCCCc1c[c]ccc1 + [H] (hydrogen atom),112.5
C-H,CC(=O)OCCCCCCc1cc[c]cc1 + [H] (hydrogen atom),112.9

### CC(=O)OCCCCCN(C)C

bond,radicals formed,enthalpy of homolysis (kcal/mol)
C-C,[CH3] (methyl radical) + CN(C)CCCCCO[C]=O,93.9
C-O,C[C]=O (acetyl radical) + CN(C)CCCCC[O],99.6
C-O,CC([O])=O + [CH2]CCCCN(C)C,89.3
C-C,[CH2]OC(C)=O + [CH2]CCCN(C)C,89.4
C-C,[CH2]COC(C)=O + [CH2]CCN(C)C,90.1
C-C,[CH2]CCOC(C)=O + [CH2]CN(C)C,88.9
C-C,[CH2]CCCOC(C)=O + [CH2]N(C)C,80.8
C-N,[CH2]CCCCOC(C)=O + C[N]C,79.2
C-N,C[N]CCCCCOC(C)=O + [CH3] (methyl radical),77.7
C-H,[CH2]C(=O)OCCCCCN(C)C + [H] (hydrogen atom),98.3
C-H,CC(=O)O[CH]CCCCN(C)C + [H] (hydrogen atom),97.6
C-H,CC(=O)OC[CH]CCCN(C)C + [H] (hydrogen atom),99.5
C-H,CC(=O)OCC[CH]CCN(C)C + [H] (hydrogen atom),98.3
C-H,CC(=O)OCCC[CH]CN(C)C + [H] (hydrogen atom),98.2
C-H,CC(=O)OCCCC[CH]N(C)C + [H] (hydrogen atom),92.2
C-H,[CH2]N(C)CCCCCOC(C)=O + [H] (hydrogen atom),93.0

### CC(=O)OCCCCCOC(C)=O

bond,radicals formed,enthalpy of homolysis (kcal/mol)
C-C,[CH3] (methyl radical) + CC(=O)OCCCCCO[C]=O,95.5
C-O,C[C]=O (acetyl radical) + CC(=O)OCCCCC[O],102.0
C-O,CC([O])=O + [CH2]CCCCOC(C)=O,90.8
C-C,[CH2]OC(C)=O + [CH2]CCCOC(C)=O,90.9
C-C,[CH2]COC(C)=O + [CH2]CCOC(C)=O,91.9
C-H,[CH2]C(=O)OCCCCCOC(C)=O + [H] (hydrogen atom),100.1
C-H,CC(=O)O[CH]CCCCOC(C)=O + [H] (hydrogen atom),98.1
C-H,CC(=O)OC[CH]CCCOC(C)=O + [H] (hydrogen atom),98.2
C-H,CC(=O)OCC[CH]CCOC(C)=O + [H] (hydrogen atom),97.8